# Bonds broken and formed, computed (isolated molecules, 298.15 K, bond dissociation enthalpies in kJ/mol, machine-learned potential, ±2 kJ/mol)

NC(CC(=O)O)CC(F)F + chlorine, ClCl → O=C(O)CCl + NC(Cl)CC(F)F
Broken: C-C in NC(CC(=O)O)CC(F)F 333.2, Cl-Cl in chlorine, ClCl 242.0
Formed: C-Cl in O=C(O)CCl 317.5, C-Cl in NC(Cl)CC(F)F 342.9
ΔH = 575.2 - 660.4 = -85.2 kJ/mol